Conformers of C/N=C(\CCc1ccccc1)c1ccccc1 (computed, isolated molecules, atoms numbered as in the SMILES, hydrogens last, ±0.4 kJ/mol)

conformer: shape, relative energy (kJ/mol)
1: N2-C3-C4-C5 -107°; C3-C4-C5-C6 64°; C4-C5-C6-C7 -87°; N2-C3-C12-C13 14°, 0.0
2: N2-C3-C4-C5 -93°; C3-C4-C5-C6 -179°; C4-C5-C6-C7 -83°; N2-C3-C12-C13 -5°, 4.4
3: N2-C3-C4-C5 86°; C3-C4-C5-C6 68°; C4-C5-C6-C7 86°; N2-C3-C12-C13 -179°, 4.8